Bonds broken and formed, computed (isolated molecules, 298.15 K, bond dissociation enthalpies in kJ/mol, from a machine-learned potential, ±2 kJ/mol)

CCCCC(C)[N+](=O)[O-] + Cl → CC(CCCCl)[N+](=O)[O-] + C
Broken: C-C in CCCCC(C)[N+](=O)[O-] 376, Cl-H in Cl 431
Formed: C-Cl in CC(CCCCl)[N+](=O)[O-] 358, C-H in C 438
ΔH = 807 - 796 = 11 kJ/mol